Conformers of O=C(O)/C=C/C=C\C=C/F, computed (isolated molecules, atoms numbered as in the SMILES, hydrogens last, ±0.4 kJ/mol):

conformer: shape | relative energy (kJ/mol)
1: O1-C2-O3-H11 0°; O1-C2-C4-C5 0°; C4-C5-C6-C7 180°; C6-C7-C8-C9 180° | 0.00
2: O1-C2-O3-H11 0°; O1-C2-C4-C5 180°; C4-C5-C6-C7 -180°; C6-C7-C8-C9 180° | 2.04
3: O1-C2-O3-H11 0°; O1-C2-C4-C5 0°; C4-C5-C6-C7 177°; C6-C7-C8-C9 -48° | 15.39
4: O1-C2-O3-H11 0°; O1-C2-C4-C5 -179°; C4-C5-C6-C7 178°; C6-C7-C8-C9 -48° | 16.40
5: O1-C2-O3-H11 -180°; O1-C2-C4-C5 0°; C4-C5-C6-C7 180°; C6-C7-C8-C9 180° | 22.38